**Computed enthalpies of homolysis (gas phase, 298.15 K, machine-learned potential, ±2 kJ/mol)**

CC(=O)C1(C(=O)O)CCCCC1:

bond: radicals formed | enthalpy of homolysis (kJ/mol)
- C-C: methyl radical ([CH3]) + O=[C]C1(C(=O)O)CCCCC1 | 352.8
- C-C: acetyl radical (C[C]=O) + O=C(O)[C]1CCCCC1 | 301.9
- C-C: CC(=O)[C]1CCCCC1 + O=[C]O | 334.2
- C-O: CC(=O)C1([C]=O)CCCCC1 + hydroxyl radical ([OH]) | 454.5
- C-H: [CH2]C(=O)C1(C(=O)O)CCCCC1 + hydrogen atom ([H]) | 401.1
- O-H: CC(=O)C1(C([O])=O)CCCCC1 + hydrogen atom ([H]) | 455.6
- C-H: CC(=O)C1(C(=O)O)[CH]CCCC1 + hydrogen atom ([H]) | 420.0
- C-H: CC(=O)C1(C(=O)O)C[CH]CCC1 + hydrogen atom ([H]) | 414.5
- C-H: CC(=O)C1(C(=O)O)CC[CH]CC1 + hydrogen atom ([H]) | 415.5

CC(=O)C1(C)CCCC(C(F)(F)F)CCC1N[Si](C)(C)C:

- C-C: methyl radical ([CH3]) + CC1([C]=O)CCCC(C(F)(F)F)CCC1N[Si](C)(C)C | 350.2
- C-C: acetyl radical (C[C]=O) + C[C]1CCCC(C(F)(F)F)CCC1N[Si](C)(C)C | 316.1
- C-C: CC(=O)[C]1CCCC(C(F)(F)F)CCC1N[Si](C)(C)C + methyl radical ([CH3]) | 316.5
- C-C: CC(=O)C1(C)CCC[CH]CCC1N[Si](C)(C)C + F[C](F)F | 417.7
- C-F: CC(=O)C1(C)CCCC([C](F)F)CCC1N[Si](C)(C)C + fluorine atom ([F]) | 541.2
- C-N: CC(=O)C1(C)[CH]CCC(C(F)(F)F)CCC1 + C[Si](C)(C)[NH] | 366.1
- N-Si: CC(=O)C1(C)CCCC(C(F)(F)F)CCC1[NH] + C[Si](C)C | 440.2
- C-Si: CC(=O)C1(C)CCCC(C(F)(F)F)CCC1N[Si](C)C + methyl radical ([CH3]) | 387.9
- C-H: [CH2]C(=O)C1(C)CCCC(C(F)(F)F)CCC1N[Si](C)(C)C + hydrogen atom ([H]) | 407.5
- C-H: [CH2]C1(C(C)=O)CCCC(C(F)(F)F)CCC1N[Si](C)(C)C + hydrogen atom ([H]) | 428.2
- C-H: CC(=O)C1(C)[CH]CCC(C(F)(F)F)CCC1N[Si](C)(C)C + hydrogen atom ([H]) | 399.0
- C-H: CC(=O)C1(C)C[CH]CC(C(F)(F)F)CCC1N[Si](C)(C)C + hydrogen atom ([H]) | 405.6
- C-H: CC(=O)C1(C)CC[CH]C(C(F)(F)F)CCC1N[Si](C)(C)C + hydrogen atom ([H]) | 409.0
- C-H: CC(=O)C1(C)CCC[C](C(F)(F)F)CCC1N[Si](C)(C)C + hydrogen atom ([H]) | 404.8
- C-H: CC(=O)C1(C)CCCC(C(F)(F)F)[CH]CC1N[Si](C)(C)C + hydrogen atom ([H]) | 402.7
- C-H: CC(=O)C1(C)CCCC(C(F)(F)F)C[CH]C1N[Si](C)(C)C + hydrogen atom ([H]) | 401.2
- C-H: CC(=O)C1(C)CCCC(C(F)(F)F)CC[C]1N[Si](C)(C)C + hydrogen atom ([H]) | 393.2
- N-H: CC(=O)C1(C)CCCC(C(F)(F)F)CCC1[N][Si](C)(C)C + hydrogen atom ([H]) | 438.5
- C-H: [CH2][Si](C)(C)NC1CCC(C(F)(F)F)CCCC1(C)C(C)=O + hydrogen atom ([H]) | 428.9

CC(=O)C1(CO)CN1:

- C-C: methyl radical ([CH3]) + O=[C]C1(CO)CN1 | 363.6
- C-C: acetyl radical (C[C]=O) + OC[C]1CN1 | 389.4
- C-C: CC(=O)[C]1CN1 + [CH2]O | 384.5
- C-O: [CH2]C1(C(C)=O)CN1 + hydroxyl radical ([OH]) | 394.6
- C-H: [CH2]C(=O)C1(CO)CN1 + hydrogen atom ([H]) | 403.7
- C-H: CC(=O)C1([CH]O)CN1 + hydrogen atom ([H]) | 385.8
- O-H: CC(=O)C1(C[O])CN1 + hydrogen atom ([H]) | 451.0
- C-H: CC(=O)C1(CO)[CH]N1 + hydrogen atom ([H]) | 437.8
- N-H: CC(=O)C1(CO)C[N]1 + hydrogen atom ([H]) | 413.2